# Weakest bonds of unstable molecules (computed, isolated molecules, 298.15 K, ±0.5 kcal/mol)

| molecule | weakest bond | bond dissociation enthalpy (kcal/mol) |
| --- | --- | --- |
| COOCC(F)F | O-O | 39.1 |
| O=C(COO)OCCl | O-O | 46.1 |
| N#CCc1cccc(N[N+](=O)[O-])c1 | N-N | 34.8 |
| CC=CCN[N+](=O)[O-] | N-N | 51.4 |
| CC(CO)O[N+](=O)[O-] | N-O | 41.2 |
| CS(=O)(=O)c1ccc(C(=O)OO)o1 | O-O | 46.0 |